**Electron affinities of radicals (computed, gas phase, 298.15 K, machine-learned potential, ±0.6 kcal/mol)**

radical	anion	electron affinity (kcal/mol)
[CH2]S(=O)(=O)N1CCN(C(C)C)CC1	[CH2-]S(=O)(=O)N1CCN(C(C)C)CC1	50.5